Bonds broken and formed, calculated (gas phase, 298.15 K, bond dissociation enthalpies in kJ/mol, ±2 kJ/mol):

NCC1CCCC(F)N1 + O -> NO + CC1CCCC(F)N1
Broken: N-C in NCC1CCCC(F)N1 360, O-H in O 496
Formed: N-O in NO 266, C-H in CC1CCCC(F)N1 428
ΔH = 856 - 694 = 162 kJ/mol